Calculated deprotonation enthalpies (gas phase, 298.15 K, ±0.6 kcal/mol):

COc1cccnc1C(=O)O:

ion formed: atom; deprotonation enthalpy (kcal/mol)
COc1cccnc1C(=O)[O-]: O; 341.8

CC(=O)c1oc(S(C)(=O)=O)cc1CO:

[CH2-]C(=O)c1oc(S(C)(=O)=O)cc1CO: C; 340.7
[CH2-]S(=O)(=O)c1cc(CO)c(C(C)=O)o1: C; 350.0
CC(=O)c1oc(S(C)(=O)=O)cc1C[O-]: O; 356.9